Geometry and vibrations, calculated (gas phase, Å, at the energy minimum)

**C=C[C@@]1(Nc2ccccn2)CCC[C@@H]1Cc1[nH]cc2ccccc12, C21H23N3**

47
C=C[C@@]1(Nc2ccccn2)CCC[C@@H]1Cc1[nH]cc2ccccc12 C21H23N3
C -1.875 0.777 3.808
C -1.803 0.303 2.565
C -1.268 1.028 1.353
N -2.306 1.062 0.314
C -2.896 -0.044 -0.254
C -4.176 0.092 -0.832
C -4.752 -0.997 -1.444
C -4.060 -2.211 -1.470
C -2.814 -2.247 -0.880
N -2.221 -1.196 -0.287
C -0.826 2.468 1.641
C 0.605 2.365 2.203
C 1.053 0.910 1.943
C 0.057 0.365 0.915
C 0.470 0.740 -0.519
C 1.350 -0.300 -1.114
N 0.852 -1.538 -1.395
C 1.810 -2.380 -1.887
C 2.994 -1.657 -1.931
C 4.316 -1.981 -2.338
C 5.286 -1.023 -2.244
C 4.997 0.288 -1.753
C 3.736 0.636 -1.356
C 2.702 -0.335 -1.437
H -1.535 1.770 4.069
H -2.274 0.170 4.607
H -2.142 -0.707 2.360
H -2.948 1.828 0.436
H -4.689 1.043 -0.786
H -5.732 -0.911 -1.890
H -4.477 -3.093 -1.931
H -2.243 -3.168 -0.871
H -1.517 2.987 2.305
H -0.822 3.005 0.691
H 0.637 2.597 3.266
H 1.259 3.079 1.705
H 0.993 0.331 2.863
H 2.076 0.838 1.575
H -0.034 -0.716 0.980
H -0.420 0.866 -1.138
H 0.994 1.698 -0.524
H -0.111 -1.775 -1.212
H 1.582 -3.393 -2.162
H 4.549 -2.969 -2.712
H 6.298 -1.254 -2.547
H 5.797 1.013 -1.697
H 3.529 1.633 -0.988

Frequencies (harmonic, cm-1): 20, 29, 41, 48, 67, 85, 109, 120, 135, 146, 177, 202, 212, 233, 289, 296, 308, 316, 339, 393, 412, 431, 442, 468, 506, 517, 538, 552, 570, 583, 601, 637, 642, 662, 672, 700, 709, 737, 742, 746, 755, 758, 763, 773, 792, 837, 843, 866, 870, 883, 892, 906, 923, 939, 951, 956, 978, 979, 992, 1001, 1004, 1006, 1030, 1035, 1046, 1062, 1070, 1084, 1108, 1120, 1126, 1155, 1158, 1170, 1172, 1185, 1211, 1234, 1238, 1253, 1255, 1266, 1279, 1305, 1310, 1316, 1325, 1325, 1345, 1354, 1361, 1372, 1396, 1402, 1414, 1447, 1454, 1460, 1489, 1495, 1495, 1506, 1521, 1523, 1528, 1530, 1578, 1592, 1620, 1653, 1678, 1685, 3042, 3050, 3059, 3068, 3084, 3089, 3102, 3111, 3118, 3144, 3154, 3155, 3165, 3174, 3181, 3187, 3199, 3199, 3221, 3234, 3270, 3594, 3596
Zero-point energy: 1047.0 kJ/mol
Entropy at 298.15 K (vibrations below 60 cm^-1 counted as 60): 615.2 J/(mol K)
Rotational constants (GHz): 0.367, 0.166, 0.126

**C=C[C@@]1(Nc2ccccn2)CCC[C@H]1Cc1[nH]cc2ccccc12, C21H23N3**

47
C=C[C@@]1(Nc2ccccn2)CCC[C@H]1Cc1[nH]cc2ccccc12 C21H23N3
C -0.414 0.869 -3.579
C -0.195 0.688 -2.279
C -0.788 -0.396 -1.411
N -1.263 0.298 -0.216
C -1.782 -0.237 0.927
C -2.153 0.643 1.972
C -2.670 0.118 3.130
C -2.822 -1.270 3.247
C -2.440 -2.045 2.174
N -1.922 -1.561 1.030
C -1.906 -1.185 -2.111
C -1.211 -2.302 -2.915
C 0.264 -2.285 -2.469
C 0.281 -1.500 -1.161
C 1.677 -1.029 -0.759
C 1.709 -0.192 0.473
N 1.207 -0.624 1.666
C 1.265 0.341 2.632
C 1.846 1.457 2.050
C 2.166 2.754 2.537
C 2.732 3.656 1.680
C 3.013 3.319 0.319
C 2.727 2.079 -0.180
C 2.131 1.117 0.679
H -1.084 0.237 -4.146
H 0.082 1.667 -4.114
H 0.494 1.355 -1.767
H -1.027 1.272 -0.156
H -2.019 1.709 1.849
H -2.957 0.774 3.940
H -3.228 -1.723 4.139
H -2.541 -3.123 2.212
H -2.534 -1.617 -1.336
H -2.528 -0.529 -2.718
H -1.671 -3.265 -2.697
H -1.295 -2.146 -3.989
H 0.680 -3.285 -2.349
H 0.877 -1.764 -3.207
H -0.131 -2.132 -0.371
H 2.311 -1.914 -0.636
H 2.121 -0.452 -1.573
H 0.740 -1.507 1.787
H 0.890 0.163 3.624
H 1.964 3.020 3.565
H 2.980 4.648 2.033
H 3.468 4.064 -0.319
H 2.958 1.834 -1.209

Frequencies (harmonic, cm-1): 21, 30, 40, 53, 68, 81, 114, 134, 142, 152, 194, 212, 214, 243, 273, 297, 313, 319, 339, 348, 385, 412, 433, 455, 472, 496, 533, 551, 568, 579, 596, 612, 623, 642, 658, 680, 687, 719, 738, 742, 748, 757, 760, 768, 781, 784, 843, 847, 859, 890, 905, 917, 932, 948, 959, 977, 980, 994, 996, 1002, 1004, 1014, 1032, 1040, 1047, 1061, 1079, 1100, 1114, 1120, 1125, 1150, 1158, 1171, 1171, 1183, 1208, 1226, 1247, 1256, 1263, 1271, 1290, 1303, 1320, 1324, 1328, 1340, 1347, 1351, 1365, 1387, 1396, 1409, 1413, 1447, 1459, 1460, 1487, 1493, 1495, 1500, 1519, 1525, 1527, 1550, 1580, 1588, 1620, 1654, 1677, 1694, 3012, 3041, 3057, 3060, 3077, 3078, 3090, 3106, 3128, 3133, 3153, 3165, 3166, 3175, 3180, 3188, 3196, 3200, 3217, 3239, 3270, 3636, 3637
Zero-point energy: 1046.2 kJ/mol
Entropy at 298.15 K (vibrations below 60 cm^-1 counted as 60): 613.4 J/(mol K)
Rotational constants (GHz): 0.314, 0.245, 0.168

**O=C(O)[C@@H]1C[C@@H]1[C@@H]1CO1, C6H8O3**

17
O=C(O)[C@@H]1C[C@@H]1[C@@H]1CO1 C6H8O3
O 1.196 1.881 -0.327
C 1.657 0.770 -0.253
O 2.875 0.527 0.274
C 1.006 -0.478 -0.702
C -0.077 -0.374 -1.747
C -0.455 -0.726 -0.350
C -1.225 0.228 0.488
C -1.710 -0.168 1.807
O -2.597 -0.132 0.685
H 3.228 1.386 0.538
H 1.648 -1.344 -0.709
H -0.307 0.630 -2.073
H -0.106 -1.141 -2.503
H -0.690 -1.763 -0.154
H -1.062 1.279 0.292
H -1.485 -1.162 2.175
H -1.894 0.587 2.560

Frequencies (harmonic, cm-1): 49, 66, 144, 185, 263, 303, 391, 422, 517, 616, 651, 768, 801, 812, 854, 861, 924, 946, 992, 1017, 1079, 1106, 1121, 1134, 1157, 1165, 1183, 1204, 1245, 1289, 1317, 1338, 1454, 1473, 1509, 1541, 1804, 3109, 3151, 3170, 3180, 3205, 3214, 3252, 3771
Zero-point energy: 357.4 kJ/mol
Entropy at 298.15 K (vibrations below 60 cm^-1 counted as 60): 383.3 J/(mol K)
Rotational constants (GHz): 3.046, 1.056, 0.943

**O=C(O)[C@@H]1C[C@H]1[C@H]1CO1, C6H8O3**

17
O=C(O)[C@@H]1C[C@H]1[C@H]1CO1 C6H8O3
O 1.087 -2.623 0.684
C 1.556 -1.698 0.067
O 2.688 -1.808 -0.656
C 0.981 -0.342 -0.000
C 0.232 0.143 1.221
C -0.531 -0.253 0.012
C -1.171 0.783 -0.843
C -1.975 1.858 -0.265
O -0.641 2.103 -0.726
H 2.984 -2.721 -0.550
H 1.519 0.390 -0.581
H 0.324 1.198 1.431
H 0.211 -0.531 2.063
H -1.038 -1.208 0.050
H -1.379 0.488 -1.866
H -2.752 2.327 -0.853
H -2.094 1.894 0.811

Frequencies (harmonic, cm-1): 62, 74, 133, 186, 225, 289, 402, 486, 576, 614, 637, 742, 791, 834, 861, 899, 925, 945, 997, 1053, 1086, 1101, 1109, 1125, 1145, 1167, 1173, 1180, 1228, 1286, 1299, 1386, 1440, 1453, 1509, 1530, 1803, 3116, 3137, 3156, 3177, 3213, 3216, 3258, 3772
Zero-point energy: 357.7 kJ/mol
Entropy at 298.15 K (vibrations below 60 cm^-1 counted as 60): 382.5 J/(mol K)
Rotational constants (GHz): 4.574, 0.864, 0.813